Electron affinities of radicals, calculated (gas phase, 298.15 K, from a machine-learned potential, ±0.02 eV)

radical,anion,electron affinity (eV)
COC1[CH]C(=O)N(N(C)C)C1,COC1[CH-]C(=O)N(N(C)C)C1,2.046
COC1[CH]C(=O)N(Cc2ccccc2)C1,COC1[CH-]C(=O)N(Cc2ccccc2)C1,2.050
COC1[CH]C(=O)N(CO)C1,COC1[CH-]C(=O)N(CO)C1,2.205
COC1[CH]C(=O)N(Cl)C1,COC1[CH-]C(=O)N(Cl)C1,2.349
COC1[CH]C(=O)N(F)C1,COC1[CH-]C(=O)N(F)C1,2.534
COC1CC(=O)N(C[O])C1,COC1CC(=O)N(C[O-])C1,2.609
COC1[CH]C(=O)N(C=O)C1,COC1[CH-]C(=O)N(C=O)C1,2.633